Bonds broken and formed, computed (gas phase, 298.15 K, bond dissociation enthalpies in kcal/mol, ±0.5 kcal/mol)

N#CCSCC(=O)O + C -> CSCC#N + CC(=O)O: ΔH 1.0 kcal/mol
  broken: S-C in N#CCSCC(=O)O 71.1, C-H in C 104.7
  formed: S-C in CSCC#N 76.2, C-H in CC(=O)O 98.6